Calculated conformers (gas phase, atoms numbered as in the SMILES, hydrogens last, machine-learned potential, ±0.1 kcal/mol)

O=C(/C=C/[C@H](O)Cc1ccccc1)[C@H]1CO1

conformer	shape	energy above the lowest (kcal/mol)
1	O1-C2-C3-C4 -3°; C3-C4-C5-O6 2°; C4-C5-O6-H20 -73°; C4-C5-C7-C8 68°; C5-C7-C8-C9 -86°	0.00
2	O1-C2-C3-C4 -14°; C3-C4-C5-O6 -139°; C4-C5-O6-H20 56°; C4-C5-C7-C8 -63°; C5-C7-C8-C9 100°	0.25
3	O1-C2-C3-C4 -175°; C3-C4-C5-O6 2°; C4-C5-O6-H20 -74°; C4-C5-C7-C8 67°; C5-C7-C8-C9 -84°	2.32
4	O1-C2-C3-C4 -172°; C3-C4-C5-O6 6°; C4-C5-O6-H20 -174°; C4-C5-C7-C8 -178°; C5-C7-C8-C9 83°	2.89
5	O1-C2-C3-C4 -178°; C3-C4-C5-O6 7°; C4-C5-O6-H20 62°; C4-C5-C7-C8 -63°; C5-C7-C8-C9 -88°	3.44

O=C(/C=C/[C@H](O)Cc1ccccc1)[C@@H]1CO1

conformer	shape	energy above the lowest (kcal/mol)
1	O1-C2-C3-C4 4°; C3-C4-C5-O6 2°; C4-C5-O6-H20 -177°; C4-C5-C7-C8 -179°; C5-C7-C8-C9 -93°	0.00
2	O1-C2-C3-C4 173°; C3-C4-C5-O6 -1°; C4-C5-O6-H20 -177°; C4-C5-C7-C8 -179°; C5-C7-C8-C9 81°	2.91
3	O1-C2-C3-C4 176°; C3-C4-C5-O6 -127°; C4-C5-O6-H20 -75°; C4-C5-C7-C8 64°; C5-C7-C8-C9 -86°	3.16
4	O1-C2-C3-C4 170°; C3-C4-C5-O6 -135°; C4-C5-O6-H20 -171°; C4-C5-C7-C8 176°; C5-C7-C8-C9 82°	3.28
5	O1-C2-C3-C4 177°; C3-C4-C5-O6 -126°; C4-C5-O6-H20 60°; C4-C5-C7-C8 -64°; C5-C7-C8-C9 -88°	3.45

O=[N+]([O-])c1ccc(CSSCF)cc1

conformer	shape	energy above the lowest (kcal/mol)
1	O1-N2-C4-C5 0°; C6-C7-C8-S9 -103°; C7-C8-S9-S10 59°; C8-S9-S10-C11 81°; S9-S10-C11-F12 -76°	0.00
2	O1-N2-C4-C5 -1°; C6-C7-C8-S9 -69°; C7-C8-S9-S10 -64°; C8-S9-S10-C11 97°; S9-S10-C11-F12 -85°	0.89
3	O1-N2-C4-C5 180°; C6-C7-C8-S9 -87°; C7-C8-S9-S10 179°; C8-S9-S10-C11 85°; S9-S10-C11-F12 -73°	0.94
4	O1-N2-C4-C5 0°; C6-C7-C8-S9 73°; C7-C8-S9-S10 62°; C8-S9-S10-C11 91°; S9-S10-C11-F12 76°	2.30
5	O1-N2-C4-C5 -180°; C6-C7-C8-S9 -83°; C7-C8-S9-S10 -179°; C8-S9-S10-C11 -90°; S9-S10-C11-F12 -75°	2.80